# Conformers of CC(=O)/C=C/[C@H](O)c1ccc(F)cc1 (computed, gas phase, atoms numbered as in the SMILES, hydrogens last, ±0.1 kcal/mol)

conformer	shape	energy above the lowest (kcal/mol)
1	C1-C2-C4-C5 177°; C4-C5-C6-O7 2°; C5-C6-O7-H21 -172°; C5-C6-C8-C9 -116°	0.00
2	C1-C2-C4-C5 2°; C4-C5-C6-O7 -119°; C5-C6-O7-H21 57°; C5-C6-C8-C9 -72°	0.11
3	C1-C2-C4-C5 0°; C4-C5-C6-O7 139°; C5-C6-O7-H21 -180°; C5-C6-C8-C9 -107°	0.46
4	C1-C2-C4-C5 -2°; C4-C5-C6-O7 6°; C5-C6-O7-H21 57°; C5-C6-C8-C9 -97°	0.79
5	C1-C2-C4-C5 175°; C4-C5-C6-O7 -125°; C5-C6-O7-H21 52°; C5-C6-C8-C9 89°	1.14